# Effects of one substituent, computed (gas phase, 298.15 K, machine-learned potential, ±2 kJ/mol)

## Bond dissociation enthalpy

substituent	molecule	product	bond dissociation enthalpy (kJ/mol)
propynyl	C=CC(CO)OC(=O)CC#CC	C=CC(CO)O[C]=O + [CH2]C#CC	333
cyano	C=CC(CO)OC(=O)CC#N	C=CC(CO)O[C]=O + [CH2]C#N	345
bromo	C=CC(CO)OC(=O)CBr	C=CC(CO)O[C]=O + [CH2]Br	372
ethyl	C=CC(CO)OC(=O)CCC	C=CC(CO)O[C]=O + [CH2]CC	392
H	C=CC(CO)OC(C)=O	C=CC(CO)O[C]=O + [CH3]	393
dihydroxyboryl	C=CC(CO)OC(=O)CB(O)O	C=CC(CO)O[C]=O + [CH2]B(O)O	401

## Deprotonation enthalpy

substituent	molecule	product	deprotonation enthalpy (kJ/mol)
carboxy	CC(=O)C(=O)CC(=O)O	CC(=O)C(=O)[CH-]C(=O)O	1347
formyl	CC(=O)C(=O)CC=O	CC(=O)C(=O)[CH-]C=O	1378
carboxymethyl	CC(=O)C(=O)CCC(=O)O	CC(=O)C(=O)[CH-]CC(=O)O	1383
4-fluorophenyl	CC(=O)C(=O)Cc1ccc(F)cc1	CC(=O)C(=O)[CH-]c1ccc(F)cc1	1408
methylsulfinyl	CC(=O)C(=O)CS(C)=O	CC(=O)C(=O)[CH-]S(C)=O	1409
methoxycarbonyl	COC(=O)CC(=O)C(C)=O	COC(=O)[CH-]C(=O)C(C)=O	1411
trifluoromethyl	CC(=O)C(=O)CC(F)(F)F	CC(=O)C(=O)[CH-]C(F)(F)F	1415
ethynyl	C#CCC(=O)C(C)=O	C#C[CH-]C(=O)C(C)=O	1417
phenyl	CC(=O)C(=O)Cc1ccccc1	CC(=O)C(=O)[CH-]c1ccccc1	1417
acetamido	CC(=O)NCC(=O)C(C)=O	CC(=O)N[CH-]C(=O)C(C)=O	1419
trifluoromethoxy	CC(=O)C(=O)COC(F)(F)F	CC(=O)C(=O)[CH-]OC(F)(F)F	1428
propynyl	CC#CCC(=O)C(C)=O	CC#C[CH-]C(=O)C(C)=O	1431
4-aminophenyl	CC(=O)C(=O)Cc1ccc(N)cc1	CC(=O)C(=O)[CH-]c1ccc(N)cc1	1431
isopropenyl	C=C(C)CC(=O)C(C)=O	C=C(C)[CH-]C(=O)C(C)=O	1435
phenoxy	CC(=O)C(=O)COc1ccccc1	CC(=O)C(=O)[CH-]Oc1ccccc1	1438
acetoxy	CC(=O)OCC(=O)C(C)=O	CC(=O)O[CH-]C(=O)C(C)=O	1444
benzyl	CC(=O)C(=O)CCc1ccccc1	CC(=O)C(=O)[CH-]Cc1ccccc1	1457
aminomethyl	CC(=O)C(=O)CCN	CC(=O)C(=O)[CH-]CN	1463
methoxy	COCC(=O)C(C)=O	CO[CH-]C(=O)C(C)=O	1464
cyclopropyl	CC(=O)C(=O)CC1CC1	CC(=O)C(=O)[CH-]C1CC1	1471